# Isomers, computed (gas phase, 298.15 K)

## C11H18N4O2 (±0.012 eV)

isomer: relative enthalpy (eV)
c1noc(O[C@H]2CN[C@H]3CCNCC[C@@H]3C2)n1: 0.177
c1noc(O[C@H]2CN[C@H]3CCNCC[C@H]3C2)n1: 0.073
c1noc(O[C@H]2CN[C@@H]3CCNCC[C@@H]3C2)n1: 0.037
c1noc(O[C@H]2CN[C@@H]3CCNCC[C@H]3C2)n1: 0.000

## C13H15F3S (±0.012 eV)

FC(F)[C@H]1C[C@H](CSc2ccccc2)[C@@H](F)C1: 0.050
FC(F)[C@H]1C[C@@H](CSc2ccccc2)[C@H](F)C1: 0.047
FC(F)[C@H]1C[C@H](CSc2ccccc2)[C@H](F)C1: 0.004
FC(F)[C@H]1C[C@@H](CSc2ccccc2)[C@@H](F)C1: 0.000

## C11H12N2O (±0.03 eV)

C#CCC(=O)Nc1cccc(CN)c1: 1.750
N#CN1CCO[C@H](c2ccccc2)C1: 1.453
N#CCCO/C=C/c1ccc(N)cc1: 1.421
NC(=O)/C=C(/c1ccncc1)C1CC1: 1.343
C=C(C)[C@H]1C(=O)N[C@@H]1c1ccncc1: 1.275
N[C@H](Cc1ccco1)c1ccncc1: 1.174
CCC(=N)OCc1ccc(C#N)cc1: 0.815
CC(=O)Nc1cccc(CCC#N)c1: 0.000

## C15H11F3O (±0.04 eV)

O=C(Cc1ccccc1)c1ccccc1C(F)(F)F: 0.001
O=Cc1ccccc1Cc1ccccc1C(F)(F)F: 0.000

## C7H11F3O (±0.02 eV)

OC[C@H](CC(F)(F)F)C1CC1: 1.276
O[C@H](CC1CC1)CC(F)(F)F: 1.185
CC[C@H]1CC[C@@H]1OC(F)(F)F: 1.012
FC(F)(F)[C@H]1CCCCCO1: 0.742
CC(C)CC(=O)CC(F)(F)F: 0.286
C[C@H]1CC[C@H](OC(F)(F)F)C1: 0.253
CC(=O)CC(C)(C)C(F)(F)F: 0.085
O[C@H]1CCC[C@H](C(F)(F)F)C1: 0.000

## C12H15NO2S (±0.011 eV)

C=C[C@H](NC(C)=O)OC/C=C\c1cccs1: 0.180
C=C[C@H](NC(C)=O)OC/C=C/c1cccs1: 0.000